Calculated effects of one substituent (gas phase, 298.15 K, ±2 kJ/mol):

Bond dissociation enthalpy:

substituent: molecule | product | bond dissociation enthalpy (kJ/mol)
- vinyl: C#CCC(=O)Nc1cccc(C=C)c1 | C#CCC(=O)Nc1c[c]cc(C=C)c1 + [H] | 472
- carbamoyl: C#CCC(=O)Nc1cccc(C(N)=O)c1 | C#CCC(=O)Nc1c[c]cc(C(N)=O)c1 + [H] | 473
- acetoxy: C#CCC(=O)Nc1cccc(OC(C)=O)c1 | C#CCC(=O)Nc1c[c]cc(OC(C)=O)c1 + [H] | 473
- cyano: C#CCC(=O)Nc1cccc(C#N)c1 | C#CCC(=O)Nc1c[c]cc(C#N)c1 + [H] | 474
- nitro: C#CCC(=O)Nc1cccc([N+](=O)[O-])c1 | C#CCC(=O)Nc1c[c]cc([N+](=O)[O-])c1 + [H] | 475

Deprotonation enthalpy:

substituent: molecule | product | deprotonation enthalpy (kJ/mol)
- nitro: CS(=O)(=O)CCCC[N+](=O)[O-] | CS(=O)(=O)CCC[CH-][N+](=O)[O-] | 1433
- formyl: CS(=O)(=O)CCCCC=O | CS(=O)(=O)CCC[CH-]C=O | 1459
- carboxy: CS(=O)(=O)CCCCC(=O)O | CS(=O)(=O)CCC[CH-]C(=O)O | 1477
- methoxycarbonyl: COC(=O)CCCCS(C)(=O)=O | COC(=O)[CH-]CCCS(C)(=O)=O | 1506
- methylsulfonyl: CS(=O)(=O)CCCCS(C)(=O)=O | CS(=O)(=O)[CH-]CCCS(C)(=O)=O | 1511

Proton affinity:

substituent: molecule | product | proton affinity (kJ/mol)
- chloro: NC(Cl)CO | [NH3+]C(Cl)CO | 868
- trifluoromethyl: NC(CO)C(F)(F)F | [NH3+]C(CO)C(F)(F)F | 872
- hydroxy: NC(O)CO | [NH3+]C(O)CO | 907
- benzyl: NC(CO)Cc1ccccc1 | [NH3+]C(CO)Cc1ccccc1 | 950
- 2-hydroxyethyl: NC(CO)CCO | [NH3+]C(CO)CCO | 970